**Electron affinities of radicals (computed, isolated molecules, 298.15 K, machine-learned potential, ±0.018 eV)**

radical,anion,electron affinity (eV)
CCC([NH])CF,CCC([NH-])CF,1.162